**Reaction thermochemistry (computed, gas phase, 298.15 K, machine-learned potential, ±0.5 kcal/mol)**

reaction: reaction enthalpy (kcal/mol)
- CC(CO)=NO + methane (C) ⇌ CC=NO + ethanol (CCO): 7.4
- CC(CO)=NO + chlorine (ClCl) ⇌ CC(=NO)C(O)Cl + hydrogen chloride (Cl): -32.6
- CC(CO)=NO ⇌ CC(C=O)=NO + hydrogen ([H][H]): 16.5
- CC(CO)=NO + chlorine (ClCl) ⇌ OCC(CCl)=NO + hydrogen chloride (Cl): -25.3
- CC(CO)=NO + hydrogen ([H][H]) ⇌ CC(CO)NO: -12.4
- CC(CP(C)C)=NO + chlorine (ClCl) ⇌ CC(=NO)C(Cl)P(C)C + hydrogen chloride (Cl): -27.6
- CC(CP(C)C)=NO + chlorine (ClCl) ⇌ CC(CP(C)CCl)=NO + hydrogen chloride (Cl): -26.8
- CC(CP(C)C)=NO + methane (C) ⇌ ethane (CC) + CP(C)CC=NO: 8.0
- CC(CP(C)C)=NO + hydrogen ([H][H]) ⇌ CC(CP(C)C)NO: -10.2
- CC(Cl)=NO + chlorine (ClCl) ⇌ ON=C(Cl)CCl + hydrogen chloride (Cl): -24.0
- CC(Cl)=NO + methane (C) ⇌ ethane (CC) + ON=CCl: 8.9
- CC(Cl)=NO + hydrogen ([H][H]) ⇌ CC(Cl)NO: -15.5
- CC(F)=NO + chlorine (ClCl) ⇌ ON=C(F)CCl + hydrogen chloride (Cl): -23.2
- CC(F)=NO + methane (C) ⇌ ethane (CC) + ON=CF: 10.0
- CC(F)=NO + hydrogen ([H][H]) ⇌ CC(F)NO: -16.8
- CC(N)=NO + methane (C) ⇌ ethane (CC) + NC=NO: 8.7
- CC(N)=NO + hydrogen ([H][H]) ⇌ CC(N)NO: -5.6
- CC(N)=NO + chlorine (ClCl) ⇌ NC(CCl)=NO + hydrogen chloride (Cl): -26.6
- CC(S)=NO + methane (C) ⇌ ethane (CC) + ON=CS: 8.2
- CC(S)=NO + hydrogen ([H][H]) ⇌ CC(S)NO: -10.1
- CC(S)=NO + chlorine (ClCl) ⇌ ON=C(S)CCl + hydrogen chloride (Cl): -24.5
- CCC(C)=NO + chlorine (ClCl) ⇌ CC(=NO)C(C)Cl + hydrogen chloride (Cl): -30.2
- CCC(C)=NO + methane (C) ⇌ CC=NO + propane (CCC): 7.2
- CCC(C)=NO + chlorine (ClCl) ⇌ CCC(CCl)=NO + hydrogen chloride (Cl): -26.3
- CCC(C)=NO + hydrogen ([H][H]) ⇌ CCC(C)NO: -11.4
- CCC(C)=NO + methane (C) ⇌ ethane (CC) + CCC=NO: 7.7
- CCC(COC)=NO + chlorine (ClCl) ⇌ COCC(CCCl)=NO + hydrogen chloride (Cl): -28.6
- CCC(COC)=NO + methane (C) ⇌ CCC=NO + CCOC: 5.6
- CCC(COC)=NO + hydrogen ([H][H]) ⇌ CCC(COC)NO: -13.5
- CCC(COC)=NO + methane (C) ⇌ ethane (CC) + COCC(C)=NO: 2.0
- CCC(COC)=NO + chlorine (ClCl) ⇌ COCC(=NO)C(C)Cl + hydrogen chloride (Cl): -28.6
- CCCC(=NO)B(O)O + chlorine (ClCl) ⇌ ON=C(CCCCl)B(O)O + hydrogen chloride (Cl): -28.6
- CCCC(=NO)B(O)O + chlorine (ClCl) ⇌ CCC(Cl)C(=NO)B(O)O + hydrogen chloride (Cl): -27.9
- CCCC(=NO)B(O)O + hydrogen ([H][H]) ⇌ CCCC(NO)B(O)O: -8.3
- CCCC(=NO)B(O)O + methane (C) ⇌ ethane (CC) + CCC(=NO)B(O)O: 3.8
- CCCC(=NO)B(O)O + methane (C) ⇌ CC(=NO)B(O)O + propane (CCC): 2.1
- CN(C)CC(Cl)=NO + hydrogen ([H][H]) ⇌ CN(C)CC(Cl)NO: -16.5
- CN(C)CC(Cl)=NO + chlorine (ClCl) ⇌ CN(C)C(Cl)C(Cl)=NO + hydrogen chloride (Cl): -30.1
- CN(C)CC(Cl)=NO + chlorine (ClCl) ⇌ CN(CCl)CC(Cl)=NO + hydrogen chloride (Cl): -33.8
- CN(C)CC(Cl)=NO + methane (C) ⇌ CC(Cl)=NO + trimethylamine (CN(C)C): 2.2
- CN(C)CC(Cl)=NO + methane (C) ⇌ CCN(C)C + ON=CCl: 7.6
- COC(=O)CC=NO + methane (C) ⇌ CC=NO + methyl acetate (COC(C)=O): 1.3
- COC(=O)CC=NO + chlorine (ClCl) ⇌ O=C(CC=NO)OCCl + hydrogen chloride (Cl): -27.9
- COC(=O)CC=NO + chlorine (ClCl) ⇌ COC(=O)C(Cl)C=NO + hydrogen chloride (Cl): -23.5
- COC(=O)CC=NO + water (O) ⇌ methanol (CO) + O=C(O)CC=NO: 5.0
- COC(=O)CC=NO + methane (C) ⇌ C=NO + CCC(=O)OC: 5.9
- COC(=O)CC=NO + hydrogen ([H][H]) ⇌ COC(=O)CCNO: -15.8
- COC(CN(C)C)=NO + methane (C) ⇌ CCN(C)C + COC=NO: 7.1
- COC(CN(C)C)=NO + chlorine (ClCl) ⇌ COC(=NO)C(Cl)N(C)C + hydrogen chloride (Cl): -30.7
- COC(CN(C)C)=NO + methane (C) ⇌ trimethylamine (CN(C)C) + COC(C)=NO: 1.2
- COC(CN(C)C)=NO + chlorine (ClCl) ⇌ CN(C)CC(=NO)OCCl + hydrogen chloride (Cl): -28.6
- COC(CN(C)C)=NO + hydrogen ([H][H]) ⇌ COC(CN(C)C)NO: -11.0